Bonds broken and formed, computed (isolated molecules, 298.15 K, bond dissociation enthalpies in kJ/mol, from a machine-learned potential, ±2 kJ/mol)

COCC=CC=CCCO + hydrogen bromide (Br) → OCCC=CBr + C=CCOC
Broken: C-C in COCC=CC=CCCO 491.0, Br-H in hydrogen bromide (Br) 364.7
Formed: C-Br in OCCC=CBr 336.5, C-H in C=CCOC 465.5
ΔH = 855.7 - 802.0 = 53.7 kJ/mol